## Tautomeric equilibria, computed (isolated molecules, 298.15 K, machine-learned potential, ±0.4 kcal/mol)

tautomer A	tautomer B	ΔH (A to B) (kcal/mol)	ΔG (A to B) (kcal/mol)
COC(S)=CN=C(C)O	COC(=S)CNC(C)=O	-24.4	-24.2
C=C(O)NCC(=S)OC	COC(=S)CNC(C)=O	-25.3	-26.5
COC(S)=CNC(C)=O	COC(=S)CNC(C)=O	-12.2	-11.5
C=C(O)NC=C(S)OC	COC(=S)CNC(C)=O	-36.3	-36.2
COC(S)=CO	COC(=S)CO	-12.2	-12.1
COC(S)C=O	COC(=S)CO	-7.9	-7.4
COC(S)=CP(C)C	COC(=S)CP(C)C	-13.0	-12.5
COC(S)=C[SiH3]	COC(=S)C[SiH3]	-13.2	-12.8